Bond dissociation enthalpy by substituent, computed (isolated molecules, 298.15 K, from a machine-learned potential, ±1.7 kJ/mol)

| substituent | molecule | product | bond dissociation enthalpy (kJ/mol) |
| --- | --- | --- | --- |
| tert-butyl | CC(C)(C)CCCCO | [CH2]CC(C)(C)C + [CH2]CO | 370.2 |
| H | CCCCO (1-butanol) | [CH2]C + [CH2]CO | 371.0 |
| ethyl | CCCCCCO | [CH2]CCC + [CH2]CO | 372.3 |
| formyl | O=CCCCCO | [CH2]CC=O + [CH2]CO | 373.4 |
| phenyl | OCCCCc1ccccc1 | [CH2]CO + [CH2]Cc1ccccc1 | 376.2 |
| amino | NCCCCO | [CH2]CN + [CH2]CO | 387.3 |
| dimethylamino | CN(C)CCCCO | [CH2]CN(C)C + [CH2]CO | 387.4 |
| acetamido | CC(=O)NCCCCO | [CH2]CNC(C)=O + [CH2]CO | 391.1 |